Bonds broken and formed (computed, gas phase, 298.15 K, bond dissociation enthalpies in kcal/mol, ±0.5 kcal/mol)

NCNC(=O)C(N)C=O + C -> CC=O + NCNC(=O)CN: ΔH 6.0 kcal/mol
  broken: C-C in NCNC(=O)C(N)C=O 72.7, C-H in C 104.7
  formed: C-C in CC=O 84.4, C-H in NCNC(=O)CN 87.0